## Bond dissociation enthalpy by substituent (calculated, gas phase, 298.15 K, from a machine-learned potential, ±0.5 kcal/mol)

substituent	molecule	product	bond dissociation enthalpy (kcal/mol)
vinyl	C=CCNS(=O)(=O)CCN	C=C[CH]NS(=O)(=O)CCN + [H]	81.4
formyl	NCCS(=O)(=O)NCC=O	NCCS(=O)(=O)N[CH]C=O + [H]	81.5
phenyl	NCCS(=O)(=O)NCc1ccccc1	NCCS(=O)(=O)N[CH]c1ccccc1 + [H]	82.0
acetyl	CC(=O)CNS(=O)(=O)CCN	CC(=O)[CH]NS(=O)(=O)CCN + [H]	83.2
ethynyl	C#CCNS(=O)(=O)CCN	C#C[CH]NS(=O)(=O)CCN + [H]	84.4
carboxy	NCCS(=O)(=O)NCC(=O)O	NCCS(=O)(=O)N[CH]C(=O)O + [H]	89.3
methoxycarbonyl	COC(=O)CNS(=O)(=O)CCN	COC(=O)[CH]NS(=O)(=O)CCN + [H]	89.6
carbamoyl	NCCS(=O)(=O)NCC(N)=O	NCCS(=O)(=O)N[CH]C(N)=O + [H]	90.0
nitro	NCCS(=O)(=O)NC[N+](=O)[O-]	NCCS(=O)(=O)N[CH][N+](=O)[O-] + [H]	90.2
mercapto	NCCS(=O)(=O)NCS	NCCS(=O)(=O)N[CH]S + [H]	90.6
cyano	N#CCNS(=O)(=O)CCN	N#C[CH]NS(=O)(=O)CCN + [H]	91.5
cyclopropyl	NCCS(=O)(=O)NCC1CC1	NCCS(=O)(=O)N[CH]C1CC1 + [H]	92.2
methylthio	CSCNS(=O)(=O)CCN	CS[CH]NS(=O)(=O)CCN + [H]	92.2
dimethylamino	CN(C)CNS(=O)(=O)CCN	CN(C)[CH]NS(=O)(=O)CCN + [H]	92.5
amino	NCCS(=O)(=O)NCN	N[CH]NS(=O)(=O)CCN + [H]	93.0
isopropyl	CC(C)CNS(=O)(=O)CCN	CC(C)[CH]NS(=O)(=O)CCN + [H]	93.5
aminomethyl	NCCNS(=O)(=O)CCN	NC[CH]NS(=O)(=O)CCN + [H]	94.4
ethyl	CCCNS(=O)(=O)CCN	CC[CH]NS(=O)(=O)CCN + [H]	94.5
acetamido	CC(=O)NCNS(=O)(=O)CCN	CC(=O)N[CH]NS(=O)(=O)CCN + [H]	94.8
H	CNS(=O)(=O)CCN	[CH2]NS(=O)(=O)CCN + [H]	95.0
methylsulfonyl	CS(=O)(=O)CNS(=O)(=O)CCN	CS(=O)(=O)[CH]NS(=O)(=O)CCN + [H]	95.8
methoxy	COCNS(=O)(=O)CCN	CO[CH]NS(=O)(=O)CCN + [H]	96.0
benzyl	NCCS(=O)(=O)NCCc1ccccc1	NCCS(=O)(=O)N[CH]Cc1ccccc1 + [H]	96.2
methyl	CCNS(=O)(=O)CCN	C[CH]NS(=O)(=O)CCN + [H]	96.3
hydroxy	NCCS(=O)(=O)NCO	NCCS(=O)(=O)N[CH]O + [H]	96.3
tert-butyl	CC(C)(C)CNS(=O)(=O)CCN	CC(C)(C)[CH]NS(=O)(=O)CCN + [H]	96.8
chloro	NCCS(=O)(=O)NCCl	NCCS(=O)(=O)N[CH]Cl + [H]	96.9
hydroxymethyl	NCCS(=O)(=O)NCCO	NCCS(=O)(=O)N[CH]CO + [H]	97.4
bromo	NCCS(=O)(=O)NCBr	NCCS(=O)(=O)N[CH]Br + [H]	97.4
acetoxy	CC(=O)OCNS(=O)(=O)CCN	CC(=O)O[CH]NS(=O)(=O)CCN + [H]	98.0
trifluoromethyl	NCCS(=O)(=O)NCC(F)(F)F	NCCS(=O)(=O)N[CH]C(F)(F)F + [H]	98.1
fluoro	NCCS(=O)(=O)NCF	NCCS(=O)(=O)N[CH]F + [H]	100.5

substituent	molecule	product	bond dissociation enthalpy (kcal/mol)
methoxy	COC1CN(C(=O)O)CCO1	COC1CN(C(=O)O)[CH]CO1 + [H]	94.2
acetamido	CC(=O)NC1CN(C(=O)O)CCO1	CC(=O)NC1CN(C(=O)O)[CH]CO1 + [H]	94.5
aminomethyl	NCC1CN(C(=O)O)CCO1	NCC1CN(C(=O)O)[CH]CO1 + [H]	94.5
isopropyl	CC(C)C1CN(C(=O)O)CCO1	CC(C)C1CN(C(=O)O)[CH]CO1 + [H]	94.5
tert-butyl	CC(C)(C)C1CN(C(=O)O)CCO1	CC(C)(C)C1CN(C(=O)O)[CH]CO1 + [H]	94.5
ethyl	CCC1CN(C(=O)O)CCO1	CCC1CN(C(=O)O)[CH]CO1 + [H]	94.5
amino	NC1CN(C(=O)O)CCO1	NC1CN(C(=O)O)[CH]CO1 + [H]	94.5
H	O=C(O)N1CCOCC1	O=C(O)N1[CH]COCC1 + [H]	94.5
methyl	CC1CN(C(=O)O)CCO1	CC1CN(C(=O)O)[CH]CO1 + [H]	94.6
vinyl	C=CC1CN(C(=O)O)CCO1	C=CC1CN(C(=O)O)[CH]CO1 + [H]	94.6
cyclopropyl	O=C(O)N1CCOC(C2CC2)C1	O=C(O)N1[CH]COC(C2CC2)C1 + [H]	94.6
dimethylamino	CN(C)C1CN(C(=O)O)CCO1	CN(C)C1CN(C(=O)O)[CH]CO1 + [H]	94.7
phenyl	O=C(O)N1CCOC(c2ccccc2)C1	O=C(O)N1[CH]COC(c2ccccc2)C1 + [H]	94.7
methylthio	CSC1CN(C(=O)O)CCO1	CSC1CN(C(=O)O)[CH]CO1 + [H]	94.7
benzyl	O=C(O)N1CCOC(Cc2ccccc2)C1	O=C(O)N1[CH]COC(Cc2ccccc2)C1 + [H]	94.7
mercapto	O=C(O)N1CCOC(S)C1	O=C(O)N1[CH]COC(S)C1 + [H]	94.8
fluoro	O=C(O)N1CCOC(F)C1	O=C(O)N1[CH]COC(F)C1 + [H]	94.8
ethynyl	C#CC1CN(C(=O)O)CCO1	C#CC1CN(C(=O)O)[CH]CO1 + [H]	94.9
hydroxymethyl	O=C(O)N1CCOC(CO)C1	O=C(O)N1[CH]COC(CO)C1 + [H]	94.9
carbamoyl	NC(=O)C1CN(C(=O)O)CCO1	NC(=O)C1CN(C(=O)O)[CH]CO1 + [H]	94.9
cyano	N#CC1CN(C(=O)O)CCO1	N#CC1CN(C(=O)O)[CH]CO1 + [H]	95.0
formyl	O=CC1CN(C(=O)O)CCO1	O=CC1CN(C(=O)O)[CH]CO1 + [H]	95.0
acetyl	CC(=O)C1CN(C(=O)O)CCO1	CC(=O)C1CN(C(=O)O)[CH]CO1 + [H]	95.0
hydroxy	O=C(O)N1CCOC(O)C1	O=C(O)N1[CH]COC(O)C1 + [H]	95.0
carboxy	O=C(O)C1CN(C(=O)O)CCO1	O=C(O)C1CN(C(=O)O)[CH]CO1 + [H]	95.1
trifluoromethyl	O=C(O)N1CCOC(C(F)(F)F)C1	O=C(O)N1[CH]COC(C(F)(F)F)C1 + [H]	95.1
methoxycarbonyl	COC(=O)C1CN(C(=O)O)CCO1	COC(=O)C1CN(C(=O)O)[CH]CO1 + [H]	95.1
bromo	O=C(O)N1CCOC(Br)C1	O=C(O)N1[CH]COC(Br)C1 + [H]	95.3
chloro	O=C(O)N1CCOC(Cl)C1	O=C(O)N1[CH]COC(Cl)C1 + [H]	95.3
nitro	O=C(O)N1CCOC([N+](=O)[O-])C1	O=C(O)N1[CH]COC([N+](=O)[O-])C1 + [H]	95.6
methylsulfonyl	CS(=O)(=O)C1CN(C(=O)O)CCO1	CS(=O)(=O)C1CN(C(=O)O)[CH]CO1 + [H]	95.8
acetoxy	CC(=O)OC1CN(C(=O)O)CCO1	CC(=O)OC1CN(C(=O)O)[CH]CO1 + [H]	96.8

substituent	molecule	product	bond dissociation enthalpy (kcal/mol)
2-hydroxyethyl	C=CC(CO)CCCO	C=C[CH]CCCO + [CH2]O	70.3
methylsulfonyl	C=CC(CO)CS(C)(=O)=O	C=C[CH]CS(C)(=O)=O + [CH2]O	72.0
H	C=CC(C)CO	C=C[CH]C + [CH2]O	72.1
methyl	C=CC(CC)CO	C=C[CH]CC + [CH2]O	73.1
allyl	C=CCCC(C=C)CO	C=C[CH]CCC=C + [CH2]O	73.1
methoxy	C=CC(CO)COC	C=C[CH]COC + [CH2]O	74.1